**Reaction enthalpies from bond strengths, computed (isolated molecules, 298.15 K, bond dissociation enthalpies in kcal/mol, ±0.6 kcal/mol)**

O=C(Nc1ccc2ncnnc2c1)c1noc2cnccc12 + hydrogen, [H][H] → c1cc2cnoc2cn1 + O=CNc1ccc2ncnnc2c1: ΔH 0.2 kcal/mol
  broken: C-C in O=C(Nc1ccc2ncnnc2c1)c1noc2cnccc12 107.7, H-H in hydrogen, [H][H] 104.1
  formed: C-H in c1cc2cnoc2cn1 117.1, C-H in O=CNc1ccc2ncnnc2c1 94.5

COc1cc(C2CC2)[nH]n1 + bromine, BrBr → bromocyclopropane, BrC1CC1 + COc1cc(Br)[nH]n1: ΔH 2.3 kcal/mol
  broken: C-C in COc1cc(C2CC2)[nH]n1 119.7, Br-Br in bromine, BrBr 46.0
  formed: C-Br in bromocyclopropane, BrC1CC1 77.5, C-Br in COc1cc(Br)[nH]n1 85.9